A relaxed molecule: calculated positions (Å); atoms in the order of the SMILES, hydrogens last

CC(=O)O[C@H](Br)C[N+](=O)[O-]:

C1: at (-2.198, 1.565, 0.193)
C2: at (-1.626, 0.205, -0.036)
O3: at (-2.170, -0.736, -0.532)
O4: at (-0.330, 0.156, 0.420)
C5: at (0.323, -1.068, 0.253)
Br6: at (-0.036, -2.258, 1.755)
C7: at (1.802, -0.795, 0.240)
N8: at (2.160, 0.064, -0.937)
O9: at (1.544, -0.124, -1.974)
O10: at (3.062, 0.866, -0.779)
H11: at (-1.557, 2.315, -0.263)
H12: at (-2.234, 1.764, 1.263)
H13: at (-3.195, 1.609, -0.229)
H14: at (-0.035, -1.585, -0.629)
H15: at (2.365, -1.717, 0.129)
H16: at (2.124, -0.258, 1.126)

Bonds of each atom but hydrogen, with their lengths:
C1: C2 1.493, H11 1.087, H12 1.089, H13 1.084
C2: C1 1.493, O3 1.195, O4 1.375
O3: C2 1.195
O4: C2 1.375, C5 1.397
C5: O4 1.397, Br6 1.950, C7 1.504, H14 1.083
Br6: C5 1.950
C7: C5 1.504, N8 1.500, H15 1.086, H16 1.085
N8: C7 1.500, O9 1.221, O10 1.217
O9: N8 1.221
O10: N8 1.217

Double bonds: C2=O3, N8=O9

Angles: C1–C2–O3 127°, C1–C2–O4 110°, O3–C2–O4 123°, C2–O4–C5 116°, O4–C5–Br6 111°, O4–C5–C7 108°, Br6–C5–C7 107°, C5–C7–N8 110°, C7–N8–O9 117°, C7–N8–O10 117°, O9–N8–O10 126°